Reaction enthalpies from bond strengths (calculated, gas phase, 298.15 K, bond dissociation enthalpies in kcal/mol, ±0.5 kcal/mol):

CON1CCC(C(N)=O)C1 + C (methane) -> CON1CCC(C)C1 + NC=O (formamide)
Broken: C-C in CON1CCC(C(N)=O)C1 86.9, C-H in C (methane) 104.7
Formed: C-C in CON1CCC(C)C1 87.3, C-H in NC=O (formamide) 93.8
ΔH = 191.6 - 181.1 = 10.5 kcal/mol

CON1CCC(NC(C)=O)C1 + S (hydrogen sulfide) -> CS (methanethiol) + CC(=O)NC1CCN(O)C1
Broken: C-O in CON1CCC(NC(C)=O)C1 53.8, S-H in S (hydrogen sulfide) 90.9
Formed: C-S in CS (methanethiol) 74.4, O-H in CC(=O)NC1CCN(O)C1 74.4
ΔH = 144.7 - 148.8 = -4.1 kcal/mol

CON1CCC(O)C1 + ClCl (chlorine) -> OC1CCN(OCCl)C1 + Cl (hydrogen chloride)
Broken: C-H in CON1CCC(O)C1 96.9, Cl-Cl in ClCl (chlorine) 57.8
Formed: C-Cl in OC1CCN(OCCl)C1 83.0, H-Cl in Cl (hydrogen chloride) 103.0
ΔH = 154.7 - 186.0 = -31.3 kcal/mol

CON1CCCC1 + F (hydrogen fluoride) -> FN1CCCC1 + CO (methanol)
Broken: N-O in CON1CCCC1 51.7, F-H in F (hydrogen fluoride) 136.3
Formed: N-F in FN1CCCC1 69.2, O-H in CO (methanol) 104.7
ΔH = 188.0 - 173.9 = 14.1 kcal/mol